Distorted molecules: calculated positions (Å), displacements from the relaxed shape (Å), forces (eV/Å, ±0.009) and work on the way back, half of force times distance (eV); atoms in the order of the SMILES, hydrogens last

## N#CCC(=O)C[C@@H](N)O

Positions:
N1 2.701 0.634 2.123
C2 2.622 0.471 1.025
C3 2.296 -0.088 -0.331
C4 0.767 0.079 -0.603
O5 0.595 0.140 -2.087
C6 -0.257 -0.233 0.392
C7 -1.594 -0.268 -0.317
N8 -2.466 -0.682 0.919
O9 -2.058 0.675 -0.980
H10 2.958 0.611 -1.087
H11 2.727 -0.858 -0.574
H12 0.186 -0.991 0.719
H13 -0.248 0.800 1.053
H14 -1.454 -1.213 -0.976
H15 -3.561 -0.609 0.449
H16 -2.543 0.439 1.518
H17 -1.297 0.760 -1.548

Displacements:
N1 -0.110 -0.093 0.005
C2 -0.003 0.070 0.000
C3 -0.064 -0.089 0.021
C4 -0.116 0.023 0.147
O5 -0.013 -0.082 -0.171
C6 -0.111 -0.083 0.067
C7 -0.036 0.018 -0.098
N8 -0.014 -0.137 0.052
O9 -0.114 -0.219 -0.071
H10 0.035 -0.012 -0.043
H11 0.036 0.172 -0.086
H12 0.060 0.041 -0.192
H13 -0.156 0.099 0.042
H14 0.148 -0.077 -0.071
H15 -0.170 0.056 -0.064
H16 -0.072 0.186 0.028
H17 0.072 -0.208 0.131

Forces:
N1 0.615 1.433 5.797
C2 -0.832 -2.837 -6.367
C3 -2.921 12.285 1.378
C4 2.649 -0.552 -9.638
O5 -0.137 0.101 8.409
C6 -2.229 11.358 -3.436
C7 0.441 -10.148 6.269
N8 -3.717 4.944 -1.533
O9 -1.255 5.571 -2.754
H10 -2.190 -1.068 1.480
H11 3.666 -8.993 -1.658
H12 2.295 -6.817 4.215
H13 0.146 -2.775 -0.697
H14 -0.720 0.746 0.967
H15 3.573 -0.494 1.690
H16 0.358 -4.091 -2.105
H17 0.261 1.334 -2.015

Work:
N1 0.086
C2 0.098
C3 0.439
C4 0.868
O5 0.722
C6 0.463
C7 0.406
N8 0.353
O9 0.441
H10 0.064
H11 0.636
H12 0.476
H13 0.163
H14 0.116
H15 0.372
H16 0.423
H17 0.261

Sum of the work: 6.387 eV. Energy above the relaxed shape: 7.066 eV

## CCC(=N)C(F)(F)F

Positions:
C1 0.433 -2.109 0.415
C2 -0.285 -0.927 0.223
C3 0.188 0.627 -0.245
N4 1.543 0.473 -0.244
C5 -0.753 1.790 -0.343
F6 0.043 2.846 -0.422
F7 -1.526 1.473 -1.296
F8 -1.475 1.910 0.865
H9 1.321 -1.772 0.995
H10 1.301 -2.083 -0.686
H11 -0.048 -2.971 0.449
H12 -0.969 -0.631 1.011
H13 -1.179 -0.872 -0.775
H14 1.756 1.648 -0.491

Displacements:
C1 -0.132 -0.205 0.084
C2 0.143 -0.162 0.034
C3 -0.039 0.081 -0.117
N4 0.063 -0.198 0.025
C5 -0.025 0.067 -0.067
F6 0.133 -0.016 0.117
F7 0.072 -0.035 -0.027
F8 -0.038 0.003 0.022
H9 0.036 -0.078 -0.124
H10 0.177 -0.037 -0.096
H11 -0.091 -0.142 -0.122
H12 0.043 0.006 -0.093
H13 -0.024 0.104 -0.177
H14 0.029 0.013 -0.008

Forces:
C1 8.731 3.886 -4.192
C2 -8.067 6.850 -4.409
C3 5.918 -7.539 3.175
N4 -3.538 7.388 -1.746
C5 2.553 -2.040 4.465
F6 -1.387 1.152 -1.011
F7 -2.207 1.548 -2.115
F8 0.779 0.088 -2.256
H9 -0.763 -1.399 0.888
H10 -2.668 -0.670 2.592
H11 -1.792 -3.670 0.690
H12 -0.202 -0.454 0.588
H13 2.064 -1.292 2.599
H14 0.579 -3.847 0.731

Work:
C1 1.151
C2 1.207
C3 0.606
N4 0.865
C5 0.250
F6 0.161
F7 0.078
F8 0.039
H9 0.014
H10 0.348
H11 -0.300
H12 0.033
H13 0.322
H14 0.020

Sum of the work: 4.793 eV. Energy above the relaxed shape: 5.427 eV